## Isomers, calculated (isolated molecules, 298.15 K)

### C11H11F3O (±0.2 kcal/mol)

| isomer | ΔH relative to the lowest isomer listed (kcal/mol) |
| --- | --- |
| C/C=C(/O)Cc1ccc(C(F)(F)F)cc1 | 1.4 |
| C/C=C(\O)Cc1ccc(C(F)(F)F)cc1 | 0.0 |

### C18H32N4O (±0.3 kcal/mol)

| isomer | ΔH relative to the lowest isomer listed (kcal/mol) |
| --- | --- |
| C1CC[C@@]2(O[C@@H]3CCN[C@H]4NCC[C@]45NCC[C@@H]35)CCN[C@@H]2C1 | 0.0 |
| C1CC[C@@]2(O[C@@H]3CCN[C@@H]4NCC[C@@]45NCC[C@@H]35)CCN[C@@H]2C1 | 0.6 |
| C1CC[C@@]2(O[C@@H]3CCN[C@@H]4NCC[C@@]45NCC[C@H]35)CCN[C@@H]2C1 | 0.6 |
| C1CC[C@@]2(O[C@@H]3CCN[C@H]4NCC[C@@]45NCC[C@H]35)CCN[C@@H]2C1 | 15.3 |

### C3H6N4O4 (±0.5 kcal/mol)

| isomer | ΔH relative to the lowest isomer listed (kcal/mol) |
| --- | --- |
| CC(=O)NNC(=O)N[N+](=O)[O-] | 0.0 |
| NC(=O)[C@@]1(NO)N[C@@H]1[N+](=O)[O-] | 34.2 |

### C6H13NO2 (±0.4 kcal/mol)

| isomer | ΔH relative to the lowest isomer listed (kcal/mol) |
| --- | --- |
| CCCNC(=O)OCC | 0.0 |
| CCC(=N)OCCOC | 34.9 |
| CCCOC(=O)NCC | 0.2 |
| CCCC(=N)OCCO | 22.7 |
| COC(=O)NCC(C)C | 0.9 |
| CNC(=O)OCC(C)C | 0.5 |
| CC(C)CC(=N)OCO | 14.7 |
| C=CCOCOCCN | 51.8 |
| NCOCOCC1CC1 | 52.9 |
| CC(C)COC(=N)CO | 22.9 |
| C=C(C)COCOCN | 43.8 |
| CCCOCNC(C)=O | 13.8 |

### C14H20N4O5 (±0.3 kcal/mol)

| isomer | ΔH relative to the lowest isomer listed (kcal/mol) |
| --- | --- |
| COc1c(CN)c(O)cc(C(=O)N[C@@H]2CC[C@H]2C(N)=O)c1NO | 1.4 |
| COc1c(CN)c(O)cc(C(=O)N[C@@H]2CC[C@@H]2C(N)=O)c1NO | 0.0 |

### C7H8O3 (±0.2 kcal/mol)

| isomer | ΔH relative to the lowest isomer listed (kcal/mol) |
| --- | --- |
| CC#C/C=C/[C@@H](O)C(=O)O | 0.0 |
| CC#C/C=C\[C@@H](O)C(=O)O | 0.0 |

### C5H12NOPS (±0.19 kcal/mol)

| isomer | ΔH relative to the lowest isomer listed (kcal/mol) |
| --- | --- |
| CP(C)[N@@]1C[C@@H]1[S@@](C)=O | 0.0 |
| CP(C)[N@@]1C[C@@H]1[S@](C)=O | 0.1 |
| CP(C)[N@@]1C[C@H]1[S@@](C)=O | 0.1 |
| CP(C)[N@@]1C[C@H]1[S@](C)=O | 0.0 |

### C13H20N2O2S (±0.3 kcal/mol)

| isomer | ΔH relative to the lowest isomer listed (kcal/mol) |
| --- | --- |
| CO[C@@H]1CCCCCN[C@@H]1C(=O)Nc1cccs1 | 2.1 |
| CO[C@@H]1CCCCCN[C@H]1C(=O)Nc1cccs1 | 0.0 |